Conformers, calculated (gas phase, atoms numbered as in the SMILES, hydrogens last, ±0.4 kJ/mol):

OCCC[C@H](Br)c1ccc(C(F)(F)F)cc1

conformer: shape | relative energy (kJ/mol)
- 1: H17-O1-C2-C3 -177°; O1-C2-C3-C4 -66°; C2-C3-C4-C5 75°; C3-C4-C5-Br6 -177°; C4-C5-C7-C8 62° | 0.00
- 2: H17-O1-C2-C3 -174°; O1-C2-C3-C4 -52°; C2-C3-C4-C5 -51°; C3-C4-C5-Br6 -59°; C4-C5-C7-C8 -115° | 0.15
- 3: H17-O1-C2-C3 -179°; O1-C2-C3-C4 62°; C2-C3-C4-C5 -180°; C3-C4-C5-Br6 -177°; C4-C5-C7-C8 -134° | 1.93
- 4: H17-O1-C2-C3 67°; O1-C2-C3-C4 50°; C2-C3-C4-C5 54°; C3-C4-C5-Br6 180°; C4-C5-C7-C8 -130° | 3.18
- 5: H17-O1-C2-C3 -66°; O1-C2-C3-C4 -61°; C2-C3-C4-C5 177°; C3-C4-C5-Br6 -67°; C4-C5-C7-C8 47° | 3.58

OCCCC[C@H](Br)C1CC1

- 1: H11-O1-C2-C3 179°; O1-C2-C3-C4 -64°; C2-C3-C4-C5 178°; C3-C4-C5-C6 -177°; C4-C5-C6-Br7 -66° | 0.00
- 2: H11-O1-C2-C3 -178°; O1-C2-C3-C4 63°; C2-C3-C4-C5 -173°; C3-C4-C5-C6 -57°; C4-C5-C6-Br7 -61° | 0.12
- 3: H11-O1-C2-C3 176°; O1-C2-C3-C4 55°; C2-C3-C4-C5 58°; C3-C4-C5-C6 177°; C4-C5-C6-Br7 -67° | 1.61
- 4: H11-O1-C2-C3 -57°; O1-C2-C3-C4 -59°; C2-C3-C4-C5 -176°; C3-C4-C5-C6 -55°; C4-C5-C6-Br7 -57° | 1.77
- 5: H11-O1-C2-C3 62°; O1-C2-C3-C4 178°; C2-C3-C4-C5 -179°; C3-C4-C5-C6 177°; C4-C5-C6-Br7 -174° | 3.92

OCCCC[C@H](Br)CCO

- 1: H11-O1-C2-C3 -87°; O1-C2-C3-C4 88°; C2-C3-C4-C5 -55°; C3-C4-C5-C6 -54°; C4-C5-C6-Br7 -59°; hydrogen bond O1-H···O10 2.01 Å | 0.00
- 2: H11-O1-C2-C3 -177°; O1-C2-C3-C4 -76°; C2-C3-C4-C5 60°; C3-C4-C5-C6 55°; C4-C5-C6-Br7 -178° | 4.64
- 3: H11-O1-C2-C3 -74°; O1-C2-C3-C4 56°; C2-C3-C4-C5 65°; C3-C4-C5-C6 -156°; C4-C5-C6-Br7 69° | 5.05
- 4: H11-O1-C2-C3 63°; O1-C2-C3-C4 -66°; C2-C3-C4-C5 -178°; C3-C4-C5-C6 -178°; C4-C5-C6-Br7 68° | 6.99
- 5: H11-O1-C2-C3 -72°; O1-C2-C3-C4 65°; C2-C3-C4-C5 -180°; C3-C4-C5-C6 -177°; C4-C5-C6-Br7 68° | 8.04

OCCCC[C@H](Br)c1ccc(F)cc1

- 1: H15-O1-C2-C3 179°; O1-C2-C3-C4 -65°; C2-C3-C4-C5 177°; C3-C4-C5-C6 -179°; C4-C5-C6-Br7 -66° | 0.00
- 2: H15-O1-C2-C3 -74°; O1-C2-C3-C4 59°; C2-C3-C4-C5 67°; C3-C4-C5-C6 -162°; C4-C5-C6-Br7 -174° | 0.68
- 3: H15-O1-C2-C3 -177°; O1-C2-C3-C4 -56°; C2-C3-C4-C5 -57°; C3-C4-C5-C6 -55°; C4-C5-C6-Br7 -60° | 1.14
- 4: H15-O1-C2-C3 -65°; O1-C2-C3-C4 -55°; C2-C3-C4-C5 -63°; C3-C4-C5-C6 -179°; C4-C5-C6-Br7 -175° | 1.43
- 5: H15-O1-C2-C3 64°; O1-C2-C3-C4 54°; C2-C3-C4-C5 55°; C3-C4-C5-C6 58°; C4-C5-C6-Br7 -179° | 2.24

OCCCC[C@H](Br)c1ccncc1

- 1: H14-O1-C2-C3 -180°; O1-C2-C3-C4 -77°; C2-C3-C4-C5 58°; C3-C4-C5-C6 57°; C4-C5-C6-Br7 179° | 0.00
- 2: H14-O1-C2-C3 179°; O1-C2-C3-C4 -63°; C2-C3-C4-C5 178°; C3-C4-C5-C6 -179°; C4-C5-C6-Br7 -67° | 0.36
- 3: H14-O1-C2-C3 69°; O1-C2-C3-C4 63°; C2-C3-C4-C5 -178°; C3-C4-C5-C6 179°; C4-C5-C6-Br7 -176° | 0.68
- 4: H14-O1-C2-C3 -179°; O1-C2-C3-C4 64°; C2-C3-C4-C5 178°; C3-C4-C5-C6 65°; C4-C5-C6-Br7 -178° | 1.38
- 5: H14-O1-C2-C3 179°; O1-C2-C3-C4 -179°; C2-C3-C4-C5 180°; C3-C4-C5-C6 -179°; C4-C5-C6-Br7 -175° | 1.50

OCCCC[C@H](S)Br

- 1: H9-O1-C2-C3 -180°; O1-C2-C3-C4 63°; C2-C3-C4-C5 -178°; C3-C4-C5-C6 177°; C4-C5-C6-S7 -171° | 0.00
- 2: H9-O1-C2-C3 -180°; O1-C2-C3-C4 63°; C2-C3-C4-C5 -173°; C3-C4-C5-C6 -59°; C4-C5-C6-S7 -58° | 1.28
- 3: H9-O1-C2-C3 68°; O1-C2-C3-C4 61°; C2-C3-C4-C5 -176°; C3-C4-C5-C6 -180°; C4-C5-C6-S7 -171° | 1.36
- 4: H9-O1-C2-C3 -178°; O1-C2-C3-C4 -55°; C2-C3-C4-C5 -58°; C3-C4-C5-C6 -179°; C4-C5-C6-S7 -170° | 1.54
- 5: H9-O1-C2-C3 -178°; O1-C2-C3-C4 63°; C2-C3-C4-C5 180°; C3-C4-C5-C6 -177°; C4-C5-C6-S7 -64° | 1.59